Bond dissociation enthalpy by substituent, computed (isolated molecules, 298.15 K, ±0.6 kcal/mol)

substituent	molecule	product	bond dissociation enthalpy (kcal/mol)
fluoro	CCc1ccc(F)[nH]1	CCC1=CC=C(F)[N]1 + [H]	82.6
methylthio	CCc1ccc(SC)[nH]1	CCC1=CC=C(SC)[N]1 + [H]	82.8
acetamido	CCc1ccc(NC(C)=O)[nH]1	CCC1=CC=C(NC(C)=O)[N]1 + [H]	82.9
propynyl	CC#Cc1ccc(CC)[nH]1	CC#CC1=CC=C(CC)[N]1 + [H]	88.6
benzyl	CCc1ccc(Cc2ccccc2)[nH]1	CCC1=CC=C(Cc2ccccc2)[N]1 + [H]	89.2
H	CCc1ccc[nH]1	CCC1=CC=C[N]1 + [H]	91.6
trifluoromethyl	CCc1ccc(C(F)(F)F)[nH]1	CCC1=CC=C(C(F)(F)F)[N]1 + [H]	93.9
formyl	CCc1ccc(C=O)[nH]1	CCC1=CC=C(C=O)[N]1 + [H]	96.1